## Enthalpies of homolysis of NC(=O)C1COC(Cc2ccccc2)C1 (calculated, gas phase, 298.15 K, ±0.6 kcal/mol)

bond: radicals formed | enthalpy of homolysis (kcal/mol)
C-N: [NH2] + O=[C]C1COC(Cc2ccccc2)C1 | 101.2
C-C: N[C]=O + [CH]1COC(Cc2ccccc2)C1 | 87.6
C-C: NC(=O)C1C[CH]OC1 + [CH2]c1ccccc1 | 76.4
C-C: [CH2]C1CC(C(N)=O)CO1 + [c]1ccccc1 | 105.8
N-H: [NH]C(=O)C1COC(Cc2ccccc2)C1 + [H] | 114.2
C-H: NC(=O)[C]1COC(Cc2ccccc2)C1 + [H] | 93.7
C-H: NC(=O)C1[CH]OC(Cc2ccccc2)C1 + [H] | 95.1
C-H: NC(=O)C1CO[C](Cc2ccccc2)C1 + [H] | 93.2
C-H: NC(=O)C1COC([CH]c2ccccc2)C1 + [H] | 91.5
C-H: NC(=O)C1COC(Cc2[c]cccc2)C1 + [H] | 113.2
C-H: NC(=O)C1COC(Cc2c[c]ccc2)C1 + [H] | 112.6
C-H: NC(=O)C1COC(Cc2cc[c]cc2)C1 + [H] | 113.0
C-H: NC(=O)C1[CH]C(Cc2ccccc2)OC1 + [H] | 97.9